Reaction enthalpies from bond strengths, calculated (gas phase, 298.15 K, bond dissociation enthalpies in kJ/mol, from a machine-learned potential, ±1.8 kJ/mol):

CCCN + hydrogen sulfide, S -> CCCS + ammonia, N: ΔH -23.5 kJ/mol
  broken: C-N in CCCN 357.3, S-H in hydrogen sulfide, S 380.5
  formed: C-S in CCCS 312.7, N-H in ammonia, N 448.6

CCCNC(C)=O + hydrogen peroxide, OO -> acetic acid, CC(=O)O + CCCNO: ΔH -108.5 kJ/mol
  broken: C-N in CCCNC(C)=O 402.3, O-O in hydrogen peroxide, OO 209.5
  formed: C-O in acetic acid, CC(=O)O 457.5, N-O in CCCNO 262.8